# Bonds broken and formed, computed (isolated molecules, 298.15 K, bond dissociation enthalpies in kcal/mol, machine-learned potential, ±0.5 kcal/mol)

CN(C)CCC(C)(C)C + Br (hydrogen bromide) → CN(C)CCBr + CC(C)C (isobutane); broken C-C in CN(C)CCC(C)(C)C 84.9, Br-H in Br (hydrogen bromide) 87.2; formed C-Br in CN(C)CCBr 70.4, C-H in CC(C)C (isobutane) 96.8; ΔH 172.1 - 167.2 = 4.9 kcal/mol